Reaction enthalpies from bond strengths (computed, gas phase, 298.15 K, bond dissociation enthalpies in kcal/mol, machine-learned potential, ±0.5 kcal/mol):

CC=NCOC(C)=O + chlorine, ClCl -> CC(=O)OCN=CCCl + hydrogen chloride, Cl: ΔH -26.4 kcal/mol
  broken: C-H in CC=NCOC(C)=O 91.6, Cl-Cl in chlorine, ClCl 57.8
  formed: C-Cl in CC(=O)OCN=CCCl 72.8, H-Cl in hydrogen chloride, Cl 103.0